## Isomers (calculated, isolated molecules, 298.15 K)

### C13H25NO2SSi (±1.2 kJ/mol)

isomer: enthalpy above the lowest of these (kJ/mol)
- COC(=O)[C@]12CN[C@@](C)([Si](C)(C)C)C[C@H]1CCS2: 0.0
- COC(=O)[C@]12CN[C@](C)([Si](C)(C)C)C[C@@H]1CCS2: 8.9
- COC(=O)[C@]12CN[C@](C)([Si](C)(C)C)C[C@H]1CCS2: 10.5
- COC(=O)[C@]12CN[C@@](C)([Si](C)(C)C)C[C@@H]1CCS2: 15.2

### C9H10N2O4 (±3 kJ/mol)

- O=C(Cc1ccc([N+](=O)[O-])cc1)NCO: 0.0
- NCOC(=O)Cc1ccc([N+](=O)[O-])cc1: 8.0
- O=C(CO[N+](=O)[O-])NCc1ccccc1: 128.3

### C5H10FNO2 (±0.8 kJ/mol)

- CO/C(CCO)=N/CF: 0.0
- CO/C(CCO)=N\CF: 2.8

### C10H19NO (±0.9 kJ/mol)

- CO[C@H]1CCC[C@H]2CCNC[C@@H]21: 0.0
- CO[C@H]1CCC[C@@H]2CCNC[C@H]21: 0.4
- CO[C@H]1CCC[C@H]2CCNC[C@H]21: 12.0
- CO[C@H]1CCC[C@@H]2CCNC[C@@H]21: 31.5